Effects of one substituent (computed, isolated molecules, 298.15 K, machine-learned potential, ±0.5 kcal/mol)

**Addition of water to the C≡N bond with O**

| substituent | molecule | product | reaction enthalpy (kcal/mol) |
| --- | --- | --- | --- |
| bromo | C=CCC(C#N)CBr | C=CCC(CBr)C(N)=O | -18.7 |
| carboxymethyl | C=CCC(C#N)CCC(=O)O | C=CCC(CCC(=O)O)C(N)=O | -18.3 |
| silyl | C=CCC(C#N)C[SiH3] | C=CCC(C[SiH3])C(N)=O | -17.9 |
| H | C=CCC(C)C#N | C=CCC(C)C(N)=O | -17.2 |
| trimethylsilyl | C=CCC(C#N)C[Si](C)(C)C | C=CCC(C[Si](C)(C)C)C(N)=O | -17.2 |
| methyl | C=CCC(C#N)CC | C=CCC(CC)C(N)=O | -17.1 |

**Bond dissociation enthalpy**

| substituent | molecule | product | bond dissociation enthalpy (kcal/mol) |
| --- | --- | --- | --- |
| trimethylsilyl | C#CCC1C=C([Si](C)(C)C)C1 | C#CCC1[C]=C([Si](C)(C)C)C1 + [H] | 110.1 |
| H | C#CCC1C=CC1 | C#CCC1[C]=CC1 + [H] | 111.6 |
| methoxymethyl | C#CCC1C=C(COC)C1 | C#CCC1[C]=C(COC)C1 + [H] | 111.6 |
| carboxymethyl | C#CCC1C=C(CC(=O)O)C1 | C#CCC1[C]=C(CC(=O)O)C1 + [H] | 111.7 |
| fluoromethyl | C#CCC1C=C(CF)C1 | C#CCC1[C]=C(CF)C1 + [H] | 111.8 |
| 2-furyl | C#CCC1C=C(c2ccco2)C1 | C#CCC1[C]=C(c2ccco2)C1 + [H] | 112.9 |
| phenoxy | C#CCC1C=C(Oc2ccccc2)C1 | C#CCC1[C]=C(Oc2ccccc2)C1 + [H] | 113.6 |
| hydroxy | C#CCC1C=C(O)C1 | C#CCC1[C]=C(O)C1 + [H] | 114.0 |

**Deprotonation enthalpy**

| substituent | molecule | product | deprotonation enthalpy (kcal/mol) |
| --- | --- | --- | --- |
| nitro | CCc1ccc([N+](=O)[O-])[nH]1 | CCc1ccc([N+](=O)[O-])[n-]1 | 336.6 |
| carboxy | CCc1ccc(C(=O)O)[nH]1 | CCc1ccc(C(=O)O)[n-]1 | 339.3 |
| bromo | CCc1ccc(Br)[nH]1 | CCc1ccc(Br)[n-]1 | 345.8 |
| acetyl | CCc1ccc(C(C)=O)[nH]1 | CCc1ccc(C(C)=O)[n-]1 | 346.9 |
| acetamido | CCc1ccc(NC(C)=O)[nH]1 | CCc1ccc(NC(C)=O)[n-]1 | 348.5 |
| ethynyl | C#Cc1ccc(CC)[nH]1 | C#Cc1ccc(CC)[n-]1 | 349.6 |
| hydroxymethyl | CCc1ccc(CO)[nH]1 | CCc1ccc(CO)[n-]1 | 350.5 |
| hydroxy | CCc1ccc(O)[nH]1 | CCc1ccc(O)[n-]1 | 351.4 |
| vinyl | C=Cc1ccc(CC)[nH]1 | C=Cc1ccc(CC)[n-]1 | 352.6 |
| benzyl | CCc1ccc(Cc2ccccc2)[nH]1 | CCc1ccc(Cc2ccccc2)[n-]1 | 353.6 |
| aminomethyl | CCc1ccc(CN)[nH]1 | CCc1ccc(CN)[n-]1 | 354.6 |
| amino | CCc1ccc(N)[nH]1 | CCc1ccc(N)[n-]1 | 356.5 |
| H | CCc1ccc[nH]1 | CCc1ccc[n-]1 | 358.1 |